Distorted molecules, calculated positions (Å) and forces (kJ/mol/Å, ±0.9). Atoms in the order of the SMILES, hydrogens last

# NC[C@H](S)CCO

Energy above the relaxed shape: 944.8 kJ/mol

{"atoms": ["N", "C", "C", "S", "C", "C", "O", "H", "H", "H", "H", "H", "H", "H", "H", "H", "H", "H"],
 "positions": [[-0.432, -1.649, -1.08], [0.76, -1.247, -0.046], [0.98, 0.453, 0.113], [2.431, 0.646, 1.107], [-0.112, 1.168, 0.773], [-1.498, 1.219, -0.145], [-2.318, -0.072, 0.059], [-0.553, -2.435, -0.973], [0.098, -1.478, -2.074], [0.132, -1.627, 1.133], [1.617, -1.547, -0.095], [1.118, 0.595, -0.805], [3.169, -0.025, 0.469], [0.097, 2.263, 0.97], [-0.207, 0.59, 1.808], [-2.059, 2.204, 0.357], [-1.272, 1.426, -1.079], [-1.904, -0.445, -0.399]],
 "forces": [[781.8, 1966.7, -397.2], [-1395.1, 458.0, 431.1], [-94.7, -515.1, 531.6], [-287.0, 356.9, 351.0], [-270.1, 20.4, 87.0], [-173.4, 2.3, 898.2], [-1477.3, 1894.0, 1755.8], [-268.4, -1799.9, 218.6], [-199.0, -89.3, 278.5], [231.4, 104.3, -334.1], [893.2, -418.4, -119.5], [130.5, 232.3, -718.5], [370.5, -333.3, -320.9], [19.4, -122.6, -12.2], [-56.3, 150.1, -192.6], [87.7, -286.3, -148.8], [80.6, 50.0, -451.4], [1625.9, -1670.2, -1856.9]]}

# N#Cc1ccc([C@H]2COC(=O)[C@@H]2Br)cc1

Energy above the relaxed shape: 925.3 kJ/mol

{"atoms": ["N", "C", "C", "C", "C", "C", "C", "C", "O", "C", "O", "C", "Br", "C", "C", "H", "H", "H", "H", "H", "H", "H", "H"],
 "positions": [[2.646, -0.072, 4.812], [2.12, 0.042, 3.609], [1.43, -0.005, 2.416], [0.253, -0.382, 2.347], [-0.582, -0.582, 1.0], [0.349, -0.316, 0.071], [-0.074, -0.128, -1.686], [-1.159, -1.032, -1.882], [-2.481, -0.599, -1.54], [-2.38, 0.645, -1.392], [-3.381, 1.394, -1.043], [-1.048, 1.018, -1.632], [-0.973, 1.657, -3.587], [1.787, 0.107, 0.142], [2.401, 0.342, 1.324], [-0.44, -0.649, 3.149], [-1.48, -0.865, 0.884], [0.451, -0.05, -2.348], [-1.223, -2.273, -1.227], [-1.192, -1.486, -2.793], [-0.65, 1.874, -1.132], [2.377, 0.481, -0.842], [3.422, 0.505, 1.518]],
 "forces": [[-384.3, 103.1, -934.5], [432.0, -112.9, 1213.2], [892.2, 279.6, -84.1], [-1151.6, -341.7, -255.6], [1064.6, 289.3, 319.4], [185.6, 161.2, -598.2], [-1185.8, -104.5, 1720.2], [-169.1, -878.9, 222.8], [34.4, -276.3, -54.7], [-683.3, 554.6, 266.4], [420.7, -270.3, -135.2], [425.6, 418.3, -200.1], [-41.6, 10.0, 46.9], [33.2, 144.3, -209.1], [-386.7, -190.1, 9.6], [101.5, 29.0, 44.7], [-620.2, -187.7, -44.1], [1103.2, 109.1, -1169.1], [84.1, 345.2, -130.2], [-33.1, -52.5, -283.9], [-30.2, 56.6, 37.4], [-170.2, -137.5, 203.6], [78.9, 52.3, 14.6]]}